A distorted molecule: calculated positions (Å), relaxed positions (Å), forces (eV/Å, ±0.009) and work on the way back, half of force times distance (eV); atoms in the order of the SMILES, hydrogens last

FCSCOc1ccccc1:

atom x y z x0 y0 z0 Fx Fy Fz work
F1 0.611 -4.097 -1.391 0.557 -4.132 -1.505 -0.284 1.241 -0.995 0.043
C2 0.267 -2.770 -1.853 0.281 -2.840 -1.916 1.416 -0.621 1.273 -0.008
S3 -1.119 -2.199 -0.890 -1.135 -2.157 -1.075 -2.523 -0.521 -4.331 0.410
C4 -0.371 -1.843 0.554 -0.360 -1.916 0.544 4.917 -5.289 -0.047 0.220
O5 0.619 -0.987 0.413 0.648 -0.941 0.562 3.287 4.947 1.334 0.261
C6 0.288 0.538 0.652 0.281 0.379 0.544 1.144 -11.483 -1.048 0.965
C7 -0.943 0.691 0.528 -1.032 0.835 0.504 -5.353 7.107 -0.295 0.753
C8 -1.130 2.169 0.453 -1.275 2.208 0.514 -13.671 -7.472 -0.263 0.837
C9 -0.373 3.088 0.578 -0.229 3.117 0.556 13.938 8.001 0.124 1.118
C10 1.208 2.652 0.542 1.082 2.647 0.588 -4.908 -1.836 1.289 0.343
C11 1.336 1.269 0.662 1.339 1.286 0.580 8.714 5.715 -0.764 0.093
H12 1.201 -2.183 -1.772 1.160 -2.232 -1.715 -0.598 -0.092 0.785 0.037
H13 0.099 -2.714 -2.911 0.054 -2.854 -2.979 -0.893 -0.746 -0.426 0.087
H14 -1.024 -1.690 1.283 -1.162 -1.690 1.246 -2.948 0.747 3.234 0.144
H15 0.226 -2.887 0.782 0.123 -2.845 0.833 -1.547 2.175 0.181 0.130
H16 -1.823 0.131 0.503 -1.866 0.152 0.451 -0.522 -1.154 -0.191 0.004
H17 -2.345 2.573 0.429 -2.297 2.559 0.481 3.127 -1.504 -0.080 0.083
H18 -0.347 4.172 0.539 -0.429 4.179 0.559 -1.345 -0.257 0.040 0.055
H19 2.022 3.309 0.615 1.908 3.342 0.620 0.762 0.880 -0.136 -0.029
H20 2.452 0.891 0.601 2.349 0.902 0.608 -2.714 0.158 0.318 0.142

Sum of the work: 5.688 eV. Energy above the relaxed shape: 6.031 eV